# Reaction energies (computed, gas phase, 298.15 K, machine-learned potential, ±3 kJ/mol)

reaction	reaction enthalpy (kJ/mol)
CC(C)(CCO)c1cc(Cl)cc(F)n1 + Cl -> CC(C)(CCO)c1cccc(F)n1 + ClCl	123
CC(C)(CCO)c1cc([N+](=O)[O-])cc(F)n1 + O -> CC(C)(CCO)c1cccc(F)n1 + O[N+](=O)[O-]	117
CC(C)(CCO)c1ccc([N+](=O)[O-])c(F)n1 + O -> CC(C)(CCO)c1cccc(F)n1 + O[N+](=O)[O-]	97
C=CC(C)(C)c1cccc(F)n1 + O -> CC(C)(CCO)c1cccc(F)n1	-35
CC(C)(C)c1cccc(F)n1 + CCO -> CC(C)(CCO)c1cccc(F)n1 + C	-8
CC(C)(CCO)c1nc(F)ccc1Cl + Cl -> CC(C)(CCO)c1cccc(F)n1 + ClCl	100
CC(C)(CC(O)Cl)c1cccc(F)n1 + Cl -> CC(C)(CCO)c1cccc(F)n1 + ClCl	147
CC(CCl)(CCO)c1cccc(F)n1 + Cl -> CC(C)(CCO)c1cccc(F)n1 + ClCl	119